# Bonds broken and formed, computed (isolated molecules, 298.15 K, bond dissociation enthalpies in kcal/mol, machine-learned potential, ±0.5 kcal/mol)

OC(CF)C(O)CCl + BrBr -> FCBr + OC(Br)C(O)CCl
Broken: C-C in OC(CF)C(O)CCl 88.2, Br-Br in BrBr 46.0
Formed: C-Br in FCBr 69.8, C-Br in OC(Br)C(O)CCl 67.4
ΔH = 134.2 - 137.2 = -3.0 kcal/mol

FC(F)(F)C=CS + CCl -> CS + FC(F)(F)C=CCl
Broken: S-C in FC(F)(F)C=CS 88.3, C-Cl in CCl 83.6
Formed: S-C in CS 74.4, C-Cl in FC(F)(F)C=CCl 95.0
ΔH = 171.9 - 169.4 = 2.5 kcal/mol